**Geometry, calculated (isolated molecules, Å, at the energy minimum)**

47
C14H25N3O5
C 0.8925 0.8847 -1.0237
N -1.1833 -0.1480 -1.7154
H 3.6579 3.4506 -2.0135
O -3.9361 -1.9152 1.1336
H -0.1817 -0.2556 3.7023
H -2.4653 -2.5791 -0.1706
H 2.4108 1.2837 1.9590
O 1.4906 -2.2050 0.7430
C 3.8153 2.7229 0.4765
H 4.1907 2.0530 1.2456
C 2.7238 2.9652 -1.7359
C 0.5842 0.2227 1.6450
H 3.5588 1.1475 -0.9538
H -0.8721 -3.1975 1.6480
H -2.1395 1.2359 -0.0766
H 2.0113 3.7333 -1.4333
O 0.0825 -2.3590 -0.8786
H -2.0331 -2.6477 2.8417
H -3.8379 -0.5301 -3.3661
C -1.6675 -2.4679 1.8280
H 4.6774 3.1842 -0.0021
H 1.4087 0.0217 -1.4863
C 1.9481 0.6729 1.1885
C -2.8103 -2.7244 0.8572
H 2.3443 2.4684 -2.6257
H 0.7067 -1.5874 2.9195
N 1.7134 1.5238 0.0049
C -1.1117 -1.0606 1.7964
O -1.2071 1.5123 -0.0913
C 0.0756 -0.7189 2.7531
H -1.9146 -0.3329 1.9159
H -0.0004 1.1366 1.7495
N 0.5343 -1.7901 0.1105
C -3.0542 -1.1283 -2.9081
H -3.5065 -2.0500 -2.5460
O -3.2541 0.0140 -0.8228
H 0.6955 1.6111 -1.8064
H -3.1232 -3.7652 0.9479
H -0.6242 -0.6650 -2.3708
C -0.4960 0.4082 -0.5544
H -2.2940 -1.3650 -3.6477
H 2.6169 -0.1683 0.9682
C 2.9772 2.0070 -0.5761
C -2.5091 -0.3784 -1.7270
H 3.2242 3.5067 0.9517
H -3.9097 -1.1608 0.5344
C -0.2089 -0.5657 0.6120
SMILES: CC(=O)N[C@]1(O)CN(C(C)C)C[C@@H]2C[C@H](CCO)[C@]21[N+](=O)[O-]

39
C11H15Cl2N5O6
H 2.8859 2.5402 -0.4795
N 2.0012 -2.5584 -1.7781
H -2.2467 -1.2820 0.2647
N -0.9179 -1.2054 3.9163
N -0.7088 0.3470 -1.1143
C -1.9353 0.4975 -1.7012
N 4.2015 -2.4669 -1.4995
C 1.8781 2.2581 -0.7512
C -1.0457 -0.1752 1.7076
Cl 1.8795 1.2340 1.7041
H -2.9225 -1.3290 -2.1465
H -2.5125 -1.7005 1.9587
Cl 1.9227 1.8715 -2.5267
C -2.3086 -0.5959 -2.6693
C 3.0804 -1.8371 -1.3109
O -2.6688 1.4311 -1.4436
H -0.7144 2.8153 -1.5308
O -0.9264 1.1294 1.1149
C -2.3170 -0.8795 1.2714
H -0.2717 0.7923 3.4501
C -1.0513 0.0667 3.2121
C 2.9858 -0.4903 -0.6923
H -0.1628 -0.4686 -1.3287
H -1.2048 -1.1094 4.8796
N 2.4476 -3.6275 -2.2530
H -0.9474 3.2861 0.1733
O 1.6845 -0.2285 -0.4435
H -1.4392 -1.1018 -3.0844
H -2.0094 0.5143 3.4796
C -0.2407 1.2440 -0.0888
H -0.1660 -0.7761 1.4518
H -2.9035 -0.1636 -3.4677
O 3.8422 -3.6147 -2.0946
O 3.9122 0.2230 -0.4672
H -3.1465 -0.1741 1.3068
O 0.9998 3.2589 -0.4611
H 0.0499 -1.4986 3.9295
C 1.3298 1.0490 0.0318
C -0.3332 2.7247 -0.5192
SMILES: CC(=O)N[C@]1(O[C@H](C)CN)CO[C@H](Cl)[C@]1(Cl)OC(=O)c1nnon1

39
C11H15Cl2N5O6
C 0.2105 0.2960 0.1512
H -1.2589 -3.4077 -2.0819
C -0.0019 0.5685 1.6637
N -0.9067 1.7563 -4.0646
Cl -1.4690 1.4619 2.0033
O -0.0773 -0.7326 2.2446
N -0.4697 -3.2663 3.0976
C -0.3159 -2.2869 3.9394
H 1.7651 -1.2109 0.3583
O -0.1040 0.0218 4.3930
Cl 1.3770 2.9833 1.8711
N -0.3287 -2.7268 5.2463
O 0.6337 -1.6975 -1.8472
H 1.5654 1.0457 3.1161
C 0.3246 1.6011 -1.8696
C 1.2806 2.7570 -2.0661
O -0.5838 -4.3586 3.8673
C -0.1534 -0.8536 3.5836
H -0.4374 0.9190 -4.3850
C 1.6778 -0.1434 0.1771
H -0.3759 2.5450 -4.4060
N -0.4867 -3.9649 5.2213
H -2.1869 -1.9610 -2.4810
H 2.2036 2.5883 -1.5145
H -1.6579 -0.6126 0.0105
H -2.3006 -2.6491 -0.8549
C -1.6299 -2.4660 -1.6916
H -1.6721 0.9756 -2.3007
H 0.7852 0.6643 -2.1914
O 0.0269 1.5333 -0.4607
N -0.7082 -0.7070 -0.3114
H -1.4543 2.7131 -2.2990
H 2.2058 0.1140 -0.7331
C -0.9974 1.7735 -2.6131
C 1.3408 1.2085 2.0699
H 1.5270 2.8834 -3.1196
O 2.2777 0.5687 1.2755
H 0.8276 3.6758 -1.6944
C -0.4527 -1.6091 -1.3041
SMILES: CC(=O)N[C@]1(O[C@H](C)CN)CO[C@@H](Cl)[C@]1(Cl)OC(=O)c1nnon1

39
C11H15Cl2N5O6
H -3.1172 -0.1670 2.8046
H -0.0922 0.5593 1.2018
C -2.0504 0.0184 2.7317
C -1.0963 -0.3780 -3.2814
N -0.3887 -0.3819 1.0141
Cl 2.6349 -0.9168 2.2716
H -2.3925 0.6203 -0.2452
H -1.5881 -0.2316 3.6860
O 1.5613 4.5860 1.6355
C 2.5174 2.9234 0.8047
H -0.0968 -0.5655 -3.6629
C -1.0613 -0.0914 -1.7950
O 3.8970 1.1602 0.0303
O -1.9286 -1.9853 1.4216
H 3.6581 -1.3470 0.1906
O 1.6413 0.8970 0.1324
H -1.5284 0.4671 -3.8162
C 2.8052 1.5680 0.2749
H -3.5418 -1.2808 -2.1420
C 0.2686 -1.1217 -0.0348
C -1.4772 -0.8824 1.6697
C -2.4651 0.2118 -1.2513
C 2.6276 -1.3850 0.5156
H -3.0277 -1.6402 -0.6351
N -3.3973 -0.8986 -1.2178
H -1.8684 1.0716 2.5258
C 1.6850 -0.4527 -0.2697
H 0.2445 -3.2890 -0.2374
H -0.4116 0.7681 -1.5976
H 0.3763 -2.7228 1.4482
H -2.8837 1.0063 -1.8732
C 0.6720 -2.5421 0.4199
Cl 2.1676 -0.5526 -1.9681
N 2.9236 4.9033 1.4345
N 1.3539 3.3275 1.2221
N 3.4800 3.9001 0.9410
O 2.1021 -2.6262 0.3121
H -1.7034 -1.2613 -3.4761
O -0.4994 -1.2683 -1.1845
SMILES: CC(=O)N[C@]1(O[C@@H](C)CN)CO[C@H](Cl)[C@]1(Cl)OC(=O)c1nnon1

29
C8H10F3N3O5
C 1.9834 0.7060 -2.3867
N 1.4688 1.7932 0.9264
H -1.5645 -4.0565 1.7769
O -1.0871 1.1220 0.5704
H 1.9264 -0.0918 0.1874
F -2.8087 0.1537 1.6133
N -0.3217 -1.0755 1.1275
H 0.3528 1.8645 -1.5558
H 0.0074 -0.8870 2.0613
C -1.1680 -2.1511 0.9361
C 0.8245 0.8918 -1.4346
O 1.8004 2.8474 0.4080
H -2.0688 -2.6885 2.7742
N 2.7561 1.8106 -2.5329
H 2.6212 2.6040 -1.9318
C 1.1431 0.6488 0.0415
O -1.7663 -2.3197 -0.1021
H 0.2476 -1.2065 -1.5261
H 3.6103 1.7267 -3.0535
H -1.1486 -0.1511 -1.8334
C -0.2385 0.0020 0.2183
C -2.4263 0.9764 0.6337
C -0.2106 -0.2466 -1.3056
F -2.9606 0.5210 -0.4945
C -1.2816 -3.0685 2.1231
O 1.3950 1.5767 2.1246
H -0.3561 -3.1211 2.6924
O 2.2048 -0.3516 -2.9422
F -2.9346 2.1706 0.8842
SMILES: CC(=O)N[C@]1(OC(F)(F)F)C[C@H](C(N)=O)[C@H]1[N+](=O)[O-]

26
C8H12F3NO2
C 0.8301 -0.3689 -2.5365
F -0.3693 2.5218 1.0601
H 1.1031 -1.1795 -3.2090
C -0.0154 0.2117 -0.3304
H -1.1295 -2.5811 3.1014
N 0.0381 -0.3755 0.9732
H 0.5643 0.1262 1.6676
H -1.4628 -0.8796 3.4341
F -2.2223 2.9248 0.0285
H 1.8830 1.1539 0.2611
F -2.1288 1.3843 1.5201
C -1.4598 1.9552 0.5091
C -0.8866 -1.2868 1.4370
H 0.2134 -1.4299 3.3032
C 1.9969 0.1514 -1.7032
C -0.7942 -1.5661 2.9154
O -1.1730 1.1058 -0.4755
H 1.0177 1.9509 -1.0468
H -1.1972 -0.8791 -1.7939
H 0.1204 -1.7900 -1.0807
C 1.2882 0.9811 -0.6342
C -0.1653 -0.8140 -1.4670
O -1.7079 -1.8087 0.7160
H 2.7189 0.7371 -2.2684
H 2.5261 -0.6866 -1.2453
H 0.4116 0.4416 -3.1359
SMILES: CC(=O)NC1(OC(F)(F)F)CCCC1